Calculated tautomeric equilibria (isolated molecules, 298.15 K, ±1.9 kJ/mol):

tautomer A: tautomer B | ΔH (A to B) (kJ/mol) | ΔG (A to B) (kJ/mol)
CCCC(=O)C=CCC=O: CCCC(=O)CC=CC=O | -8 | -10
CCCC(=O)C=CCC=O: CCC=C(O)CC=CC=O | 36 | 40
CCCC(=O)C=CCC=O: CCCC(=O)C=CC=CO | 8 | 8
CCCC(=O)C=CCC=O: CCC=C(O)C=CC=CO | 50 | 51
CCCC(=O)C=CCCN: CCCC(=O)CC=CCN | 16 | 14
CCCC(=O)C=CCCN: CCC=C(O)CC=CCN | 53 | 52
CCCC(=O)C=CCCN: CCC=C(O)C=CCCN | 28 | 34
CCCC(=O)C=CCCN: CCCC(O)=CC=CCN | 30 | 35
CCCC(=O)C=CCN: CCC=C(O)C=CCN | 40 | 40